## Reaction thermochemistry (computed, gas phase, 298.15 K, from a machine-learned potential, ±0.7 kcal/mol)

reaction: reaction enthalpy (kcal/mol), Gibbs energy of reaction (kcal/mol)
O=C(OCCc1ccc(Cl)cc1)C(O)C1CC1 + hydrogen chloride (Cl) -> O=C(OCCc1ccccc1)C(O)C1CC1 + chlorine (ClCl): 29.9, 28.9
C=CC(=O)OCOc1ccccc1 + carbon dioxide (O=C=O) -> O=C(O)C=CC(=O)OCOc1ccccc1: 6.9, 17.9
CCOc1cc(Cl)cc(CO)c1 + hydrogen chloride (Cl) -> CCOc1cccc(CO)c1 + chlorine (ClCl): 29.5, 29.0
CC=CC(=O)OCN + water (O) -> CCC(O)C(=O)OCN: -10.1, 1.8
neopentane (CC(C)(C)C) + ClCCc1ccncc1 -> CC(C)(C)C(Cl)Cc1ccncc1 + methane (C): -3.9, -2.4
NC1C(S)(Cl)CSC1(N)O + hydrogen chloride (Cl) -> NC1C(S)CSC1(N)O + chlorine (ClCl): 27.4, 26.4